## Computed geometry (isolated molecules, Å, at the energy minimum)

### CP(C)c1ccc(CCl)o1, C7H10ClOP

Rotational constants (GHz): 1.724, 0.531, 0.468

20
CP(C)c1ccc(CCl)o1
C 2.318 -1.318 -0.380
P 1.305 -1.253 1.153
C 1.892 0.358 1.815
C -0.269 -0.721 0.444
C -1.529 -1.215 0.604
C -2.399 -0.397 -0.180
C -1.608 0.538 -0.766
C -1.900 1.663 -1.670
Cl -1.787 3.246 -0.824
O -0.312 0.360 -0.404
H 2.010 -2.170 -0.984
H 3.362 -1.459 -0.101
H 2.223 -0.406 -0.966
H 1.855 1.143 1.061
H 2.919 0.238 2.159
H 1.279 0.647 2.666
H -1.791 -2.063 1.212
H -3.466 -0.484 -0.293
H -1.193 1.710 -2.492
H -2.911 1.582 -2.053

### CP(C)c1ccc(CN)o1, C7H12NOP

Rotational constants (GHz): 2.002, 0.686, 0.604

22
CP(C)c1ccc(CN)o1
C -1.475 -2.544 -0.187
P -1.325 -1.304 -1.536
C 0.360 -1.735 -2.130
C -0.942 0.161 -0.558
C -1.525 1.391 -0.544
C -0.832 2.172 0.433
C 0.130 1.365 0.953
C 1.211 1.576 1.956
N 2.571 1.545 1.418
O 0.080 0.137 0.366
H -1.564 -3.536 -0.631
H -0.613 -2.526 0.479
H -2.378 -2.346 0.388
H 0.683 -1.007 -2.872
H 0.320 -2.714 -2.608
H 1.083 -1.764 -1.315
H -2.352 1.692 -1.163
H -1.019 3.193 0.715
H 1.045 2.541 2.433
H 1.142 0.816 2.734
H 2.660 2.237 0.685
H 2.740 0.648 0.983

### CP(C)c1ccc(F)o1, C6H8FOP

Rotational constants (GHz): 2.737, 0.854, 0.782

17
CP(C)c1ccc(F)o1
C 0.026 2.011 -1.099
P 1.215 0.715 -0.567
C 1.028 -0.442 -1.983
C 0.217 -0.140 0.661
C 0.499 -0.513 1.938
C -0.653 -1.185 2.467
C -1.537 -1.158 1.449
F -2.760 -1.621 1.348
O -1.078 -0.552 0.354
H 0.433 2.519 -1.972
H -0.093 2.745 -0.304
H -0.947 1.591 -1.350
H -0.016 -0.685 -2.174
H 1.456 0.021 -2.871
H 1.579 -1.359 -1.777
H 1.431 -0.327 2.442
H -0.801 -1.619 3.438

### CP(C)c1ccc(OC(F)(F)F)o1, C7H8F3O2P

Rotational constants (GHz): 1.519, 0.360, 0.334

21
CP(C)c1ccc(OC(F)(F)F)o1
C -1.526 -2.226 -0.218
P -0.164 -1.897 -1.406
C -1.087 -0.896 -2.640
C 0.686 -0.575 -0.520
C 2.001 -0.419 -0.203
C 2.129 0.815 0.511
C 0.870 1.303 0.572
O 0.365 2.460 1.083
C 0.110 2.447 2.420
F -0.460 3.594 2.721
F -0.701 1.454 2.763
F 1.223 2.320 3.134
O -0.026 0.505 -0.033
H -2.051 -1.314 0.064
H -1.121 -2.698 0.676
H -2.231 -2.918 -0.678
H -1.638 -0.080 -2.174
H -0.390 -0.490 -3.372
H -1.786 -1.549 -3.161
H 2.786 -1.110 -0.458
H 3.011 1.274 0.918